## Computed conformers (gas phase, atoms numbered as in the SMILES, hydrogens last, ±0.4 kJ/mol)

### C#C[C@@H]1CN(C(=O)[C@@H]2CCCN2)[C@](S)(CN)N[C@@H]([N+](=O)[O-])C[C@H]1S

{"conformer": "1", "shape": "C4-N5-C6-O7 144°; N5-C6-C8-C9 99°; N5-C13-S14-H37 -81°; N5-C13-C15-N16 -50°; C13-C15-N16-H40 98°; hydrogen bond N16-H···O7 2.25 Å", "relative_energy_kj_per_mol": 0.00}
{"conformer": "2", "shape": "C4-N5-C6-O7 -165°; N5-C6-C8-C9 -82°; N5-C13-S14-H37 -50°; N5-C13-C15-N16 -48°; C13-C15-N16-H40 89°", "relative_energy_kj_per_mol": 3.06}
{"conformer": "3", "shape": "C4-N5-C6-O7 -159°; N5-C6-C8-C9 175°; N5-C13-S14-H37 -50°; N5-C13-C15-N16 -46°; C13-C15-N16-H40 -157°", "relative_energy_kj_per_mol": 11.61}
{"conformer": "4", "shape": "C4-N5-C6-O7 -159°; N5-C6-C8-C9 44°; N5-C13-S14-H37 -49°; N5-C13-C15-N16 -166°; C13-C15-N16-H40 174°; hydrogen bond N17-H···N16 2.10 Å", "relative_energy_kj_per_mol": 14.36}
{"conformer": "5", "shape": "C4-N5-C6-O7 174°; N5-C6-C8-C9 -151°; N5-C13-S14-H37 70°; N5-C13-C15-N16 -167°; C13-C15-N16-H40 -38°; hydrogen bond N17-H···O7 2.10 Å", "relative_energy_kj_per_mol": 19.73}

### C#C[C@@H]1CN(P(C)C)[C@@H](P(C)C)[C@@H]2SC[C@@]12NN

{"conformer": "1", "shape": "C4-N5-P6-C7 -64°; N5-C9-P10-C11 -165°; C15-C16-N17-N18 63°; C16-N17-N18-H40 -32°; C2 on C3 equatorial; P6 on N5 axial; P10 on C9 equatorial; S14 on C13 equatorial; C15 on C16 equatorial; N17 on C16 axial", "relative_energy_kj_per_mol": 0.00}
{"conformer": "2", "shape": "C4-N5-P6-C7 -64°; N5-C9-P10-C11 95°; C15-C16-N17-N18 54°; C16-N17-N18-H40 90°; C2 on C3 equatorial; P6 on N5 axial; P10 on C9 equatorial; S14 on C13 equatorial; C15 on C16 equatorial; N17 on C16 axial", "relative_energy_kj_per_mol": 6.82}
{"conformer": "3", "shape": "C4-N5-P6-C7 50°; N5-C9-P10-C11 -180°; C15-C16-N17-N18 59°; C16-N17-N18-H40 35°", "relative_energy_kj_per_mol": 16.74}
{"conformer": "4", "shape": "C4-N5-P6-C7 -61°; N5-C9-P10-C11 66°; C15-C16-N17-N18 52°; C16-N17-N18-H40 137°; C2 on C3 equatorial; P6 on N5 axial; P10 on C9 equatorial; S14 on C13 equatorial; C15 on C16 equatorial; N17 on C16 axial", "relative_energy_kj_per_mol": 20.33}
{"conformer": "5", "shape": "C4-N5-P6-C7 -56°; N5-C9-P10-C11 -165°; C15-C16-N17-N18 -178°; C16-N17-N18-H40 151°; C2 on C3 equatorial; P6 on N5 axial; P10 on C9 equatorial; S14 on C13 equatorial; C15 on C16 equatorial; N17 on C16 axial", "relative_energy_kj_per_mol": 25.81}

### C#C[C@@H]1CN(P(C)C)[C@@H](P(C)C)[C@@H]2SC[C@]12NN

{"conformer": "1", "shape": "C4-N5-P6-C7 -40°; N5-C9-P10-C11 -157°; C15-C16-N17-N18 61°; C16-N17-N18-H40 96°", "relative_energy_kj_per_mol": 0.00}
{"conformer": "2", "shape": "C4-N5-P6-C7 49°; N5-C9-P10-C11 -70°; C15-C16-N17-N18 49°; C16-N17-N18-H40 91°", "relative_energy_kj_per_mol": 2.40}
{"conformer": "3", "shape": "C4-N5-P6-C7 61°; N5-C9-P10-C11 -72°; C15-C16-N17-N18 -61°; C16-N17-N18-H40 -86°", "relative_energy_kj_per_mol": 4.63}
{"conformer": "4", "shape": "C4-N5-P6-C7 66°; N5-C9-P10-C11 78°; C15-C16-N17-N18 50°; C16-N17-N18-H40 -91°", "relative_energy_kj_per_mol": 14.91}